**Conformers, computed (gas phase, atoms numbered as in the SMILES, hydrogens last, ±0.1 kcal/mol)**

C=C/C=C(/[SiH3])C(=O)CC(=O)O:

conformer,shape,energy above the lowest (kcal/mol)
1,C1-C2-C3-C4 179°; C3-C4-C6-O7 143°; C4-C6-C8-C9 126°; C6-C8-C9-O10 -134°; C8-C9-O11-H21 -9°; hydrogen bond O11-H···O7 1.88 Å,0.00
2,C1-C2-C3-C4 -38°; C3-C4-C6-O7 135°; C4-C6-C8-C9 140°; C6-C8-C9-O10 -144°; C8-C9-O11-H21 -8°; hydrogen bond O11-H···O7 1.81 Å,1.53
3,C1-C2-C3-C4 -178°; C3-C4-C6-O7 -117°; C4-C6-C8-C9 -162°; C6-C8-C9-O10 -108°; C8-C9-O11-H21 -177°,1.61
4,C1-C2-C3-C4 -178°; C3-C4-C6-O7 -99°; C4-C6-C8-C9 71°; C6-C8-C9-O10 1°; C8-C9-O11-H21 -179°,1.66
5,C1-C2-C3-C4 -176°; C3-C4-C6-O7 -127°; C4-C6-C8-C9 73°; C6-C8-C9-O10 -9°; C8-C9-O11-H21 179°,2.06

C=C/C=C(\[SiH3])C(=O)CC(=O)O:

conformer,shape,energy above the lowest (kcal/mol)
1,C1-C2-C3-C4 179°; C3-C4-C6-O7 177°; C4-C6-C8-C9 -176°; C6-C8-C9-O10 176°; C8-C9-O11-H21 2°; hydrogen bond O11-H···O7 1.71 Å,0.00
2,C1-C2-C3-C4 179°; C3-C4-C6-O7 -175°; C4-C6-C8-C9 64°; C6-C8-C9-O10 -121°; C8-C9-O11-H21 -180°,0.13
3,C1-C2-C3-C4 180°; C3-C4-C6-O7 179°; C4-C6-C8-C9 180°; C6-C8-C9-O10 -97°; C8-C9-O11-H21 -176°,0.70
4,C1-C2-C3-C4 -180°; C3-C4-C6-O7 -174°; C4-C6-C8-C9 66°; C6-C8-C9-O10 31°; C8-C9-O11-H21 -177°,0.95
5,C1-C2-C3-C4 -179°; C3-C4-C6-O7 -176°; C4-C6-C8-C9 -80°; C6-C8-C9-O10 25°; C8-C9-O11-H21 -179°,1.05

C=C/C=C(\[SiH3])C(=O)CCO:

conformer,shape,energy above the lowest (kcal/mol)
1,C1-C2-C3-C4 180°; C3-C4-C6-O7 177°; C4-C6-C8-C9 -177°; C6-C8-C9-O10 -65°; C8-C9-O10-H22 68°; hydrogen bond O10-H···O7 2.16 Å,0.00
2,C1-C2-C3-C4 -179°; C3-C4-C6-O7 -10°; C4-C6-C8-C9 -177°; C6-C8-C9-O10 -63°; C8-C9-O10-H22 66°; hydrogen bond O10-H···O7 2.15 Å,2.21
3,C1-C2-C3-C4 180°; C3-C4-C6-O7 180°; C4-C6-C8-C9 179°; C6-C8-C9-O10 -180°; C8-C9-O10-H22 180°,2.43
4,C1-C2-C3-C4 178°; C3-C4-C6-O7 169°; C4-C6-C8-C9 98°; C6-C8-C9-O10 -69°; C8-C9-O10-H22 74°,2.93

C=C/C=C(/[SiH3])C(=O)F:

conformer,shape,energy above the lowest (kcal/mol)
1,C1-C2-C3-C4 -180°; C3-C4-C6-O7 1°,0.00
2,C1-C2-C3-C4 -180°; C3-C4-C6-O7 -176°,0.80
3,C1-C2-C3-C4 -41°; C3-C4-C6-O7 143°,5.73